Bond lengths and angles, calculated (gas phase, atoms numbered as in the SMILES, hydrogens last)

**CC(=O)C/C=C/C=N/C(C)C**

bond	length (Å)
C1-C2	1.506
C2=O3	1.210
C2-C4	1.520
C4-C5	1.491
C5=C6	1.337
C6-C7	1.456
C7=N8	1.273
N8-C9	1.455
C9-C10	1.521
C9-C11	1.521

angle	value (degrees)
C1-C2-O3	122.2
C1-C2-C4	115.9
O3-C2-C4	121.9
C2-C4-C5	113.4
C4-C5-C6	123.9
C5-C6-C7	122.1
C6-C7-N8	121.5
C7-N8-C9	117.3
N8-C9-C10	108.5
N8-C9-C11	108.6
C10-C9-C11	111.2

**CC(=O)C/C=C\C=N\C(C)C**

bond	length (Å)
C1-C2	1.505
C2=O3	1.210
C2-C4	1.523
C4-C5	1.501
C5=C6	1.341
C6-C7	1.457
C7=N8	1.275
N8-C9	1.455
C9-C10	1.521
C9-C11	1.521

angle	value (degrees)
C1-C2-O3	122.6
C1-C2-C4	116.3
O3-C2-C4	121.1
C2-C4-C5	108.9
C4-C5-C6	127.0
C5-C6-C7	125.8
C6-C7-N8	120.5
C7-N8-C9	117.3
N8-C9-C10	108.5
N8-C9-C11	108.6
C10-C9-C11	111.2

**CC(=O)C/C=C\C=N/C(F)F**

bond	length (Å)
C1-C2	1.505
C2=O3	1.209
C2-C4	1.522
C4-C5	1.494
C5=C6	1.342
C6-C7	1.459
C7=N8	1.280
N8-C9	1.423
C9-F10	1.346
C9-F11	1.361

angle	value (degrees)
C1-C2-O3	122.4
C1-C2-C4	115.7
O3-C2-C4	121.9
C2-C4-C5	112.7
C4-C5-C6	127.0
C5-C6-C7	123.7
C6-C7-N8	128.3
C7-N8-C9	118.0
N8-C9-F10	108.6
N8-C9-F11	111.1
F10-C9-F11	106.7

**CC(=O)C/C=C/C=N/S**

bond	length (Å)
C1-C2	1.506
C2=O3	1.209
C2-C4	1.520
C4-C5	1.490
C5=C6	1.339
C6-C7	1.450
C7=N8	1.284
N8-S9	1.697

angle	value (degrees)
C1-C2-O3	122.3
C1-C2-C4	115.8
O3-C2-C4	121.9
C2-C4-C5	113.4
C4-C5-C6	123.8
C5-C6-C7	122.1
C6-C7-N8	119.9
C7-N8-S9	116.0

**CC(=O)C/C=C\C=N\S**

bond	length (Å)
C1-C2	1.505
C2=O3	1.209
C2-C4	1.524
C4-C5	1.501
C5=C6	1.343
C6-C7	1.451
C7=N8	1.285
N8-S9	1.695

angle	value (degrees)
C1-C2-O3	122.7
C1-C2-C4	116.4
O3-C2-C4	120.9
C2-C4-C5	108.7
C4-C5-C6	127.0
C5-C6-C7	125.6
C6-C7-N8	118.9
C7-N8-S9	116.1

**CC(=O)C/C=C\C=N\c1ccncc1**

bond	length (Å)
C1-C2	1.503
C2=O3	1.211
C2-C4	1.524
C4-C5	1.509
C5=C6	1.342
C6-C7	1.453
C7=N8	1.281
N8-C9	1.407
C9:C10	1.393
C10:C11	1.387
C11:N12	1.337
N12:C13	1.335
C13:C14	1.389
C14:C9	1.395

angle	value (degrees)
C1-C2-O3	122.5
C1-C2-C4	116.6
O3-C2-C4	120.9
C2-C4-C5	109.5
C4-C5-C6	124.6
C5-C6-C7	123.8
C6-C7-N8	120.2
C7-N8-C9	117.1
N8-C9-C10	118.8
N8-C9-C14	123.2
C10-C9-C14	118.0
C9-C10-C11	118.7
C10-C11-N12	124.1
C11-N12-C13	116.5